Enthalpies of homolysis, computed (gas phase, 298.15 K, from a machine-learned potential, ±0.02 eV):

CSCC(C)Cc1ccccc1

bond,radicals formed,enthalpy of homolysis (eV)
C-S,[CH3] + CC(C[S])Cc1ccccc1,3.145
C-S,C[S] + [CH2]C(C)Cc1ccccc1,3.182
C-C,[CH2]SC + C[CH]Cc1ccccc1,3.527
C-C,CSC[CH]Cc1ccccc1 + [CH3],3.784
C-C,C[CH]CSC + [CH2]c1ccccc1,3.265
C-C,[CH2]C(C)CSC + [c]1ccccc1,4.490
C-H,[CH2]SCC(C)Cc1ccccc1 + [H],4.056
C-H,CS[CH]C(C)Cc1ccccc1 + [H],4.024
C-H,CSC[C](C)Cc1ccccc1 + [H],4.141
C-H,[CH2]C(CSC)Cc1ccccc1 + [H],4.408
C-H,CSCC(C)[CH]c1ccccc1 + [H],3.845
C-H,CSCC(C)Cc1[c]cccc1 + [H],4.867
C-H,CSCC(C)Cc1c[c]ccc1 + [H],4.874
C-H,CSCC(C)Cc1cc[c]cc1 + [H],4.892

CSCC(C)F

bond,radicals formed,enthalpy of homolysis (eV)
C-S,[CH3] + CC(F)C[S],3.177
C-S,C[S] + [CH2]C(C)F,3.192
C-C,[CH2]SC + C[CH]F,3.602
C-C,CSC[CH]F + [CH3],3.947
C-F,C[CH]CSC + [F],4.909
C-H,[CH2]SCC(C)F + [H],4.057
C-H,CS[CH]C(C)F + [H],4.019
C-H,CSC[C](C)F + [H],4.179
C-H,[CH2]C(F)CSC + [H],4.472

CSCC(C)N(C)C

bond,radicals formed,enthalpy of homolysis (eV)
C-S,[CH3] + CC(C[S])N(C)C,3.148
C-S,C[S] + [CH2]C(C)N(C)C,3.143
C-C,[CH2]SC + C[CH]N(C)C,3.146
C-C,CSC[CH]N(C)C + [CH3],3.388
C-N,C[CH]CSC + C[N]C,3.275
C-N,C[N]C(C)CSC + [CH3],3.304
C-H,[CH2]SCC(C)N(C)C + [H],4.039
C-H,CS[CH]C(C)N(C)C + [H],3.981
C-H,CSC[C](C)N(C)C + [H],3.869
C-H,[CH2]C(CSC)N(C)C + [H],4.406
C-H,[CH2]N(C)C(C)CSC + [H],3.942

CSCC(C)O

bond,radicals formed,enthalpy of homolysis (eV)
C-S,[CH3] + CC(O)C[S],3.201
C-S,C[S] + [CH2]C(C)O,3.276
C-C,[CH2]SC + C[CH]O,3.504
C-C,CSC[CH]O + [CH3],3.727
C-O,C[CH]CSC + [OH],4.172
C-H,[CH2]SCC(C)O + [H],4.074
C-H,CS[CH]C(C)O + [H],4.104
C-H,CSC[C](C)O + [H],4.020
C-H,[CH2]C(O)CSC + [H],4.454
O-H,CSCC(C)[O] + [H],4.674

CSCC(C)S

bond,radicals formed,enthalpy of homolysis (eV)
C-S,[CH3] + CC(S)C[S],3.191
C-S,C[S] + [CH2]C(C)S,3.149
C-C,[CH2]SC + C[CH]S,3.315
C-C,CSC[CH]S + [CH3],3.561
C-S,C[CH]CSC + [SH],3.175
C-H,[CH2]SCC(C)S + [H],4.060
C-H,CS[CH]C(C)S + [H],4.009
C-H,CSC[C](C)S + [H],3.956
C-H,[CH2]C(S)CSC + [H],4.398
S-H,CSCC(C)[S] + [H],3.811

CSCC(C)S(C)(=O)=O

bond,radicals formed,enthalpy of homolysis (eV)
C-S,[CH3] + CC(C[S])S(C)(=O)=O,3.197
C-S,C[S] + [CH2]C(C)S(C)(=O)=O,3.118
C-C,[CH2]SC + C[CH]S(C)(=O)=O,3.555
C-C,CSC[CH]S(C)(=O)=O + [CH3],3.864
C-S,C[CH]CSC + C[S](=O)=O,3.027
C-S,CSCC(C)[S](=O)=O + [CH3],3.065
C-H,[CH2]SCC(C)S(C)(=O)=O + [H],4.055
C-H,CS[CH]C(C)S(C)(=O)=O + [H],3.925
C-H,CSC[C](C)S(C)(=O)=O + [H],4.116
C-H,[CH2]C(CSC)S(C)(=O)=O + [H],4.405
C-H,[CH2]S(=O)(=O)C(C)CSC + [H],4.529

CSCC(C)c1ccccc1

bond,radicals formed,enthalpy of homolysis (eV)
C-S,[CH3] + CC(C[S])c1ccccc1,3.193
C-S,C[S] + [CH2]C(C)c1ccccc1,3.191
C-C,[CH2]SC + C[CH]c1ccccc1,3.004
C-C,CSC[CH]c1ccccc1 + [CH3],3.309
C-C,C[CH]CSC + [c]1ccccc1,4.340
C-H,[CH2]SCC(C)c1ccccc1 + [H],4.063
C-H,CS[CH]C(C)c1ccccc1 + [H],4.066
C-H,CSC[C](C)c1ccccc1 + [H],3.723
C-H,[CH2]C(CSC)c1ccccc1 + [H],4.400
C-H,CSCC(C)c1[c]cccc1 + [H],4.848
C-H,CSCC(C)c1c[c]ccc1 + [H],4.876
C-H,CSCC(C)c1cc[c]cc1 + [H],4.895

C#CCCN=NC

bond,radicals formed,enthalpy of homolysis (eV)
C-C,[C]#C + [CH2]CN=NC,5.428
C-C,C#C[CH2] + [CH2]N=NC,2.890
C-N,C#CC[CH2] + CN=[N],2.367
C-N,C#CCCN=[N] + [CH3],2.336
C-H,[C]#CCCN=NC + [H],5.785
C-H,C#C[CH]CN=NC + [H],3.912
C-H,C#CC[CH]N=NC + [H],3.749
C-H,C#CCCN=N[CH2] + [H],3.874